Enthalpies of homolysis, calculated (gas phase, 298.15 K, some bonds left out, machine-learned potential, ±0.4 kcal/mol)

**BrC1CCCNC1**

bond: radicals formed; enthalpy of homolysis (kcal/mol)
C-H: BrC1C[CH]CNC1 + [H]; 99.8
C-H: Br[C]1CCCNC1 + [H]; 98.3
N-H: BrC1CCC[N]C1 + [H]; 96.0
C-H: BrC1[CH]CCNC1 + [H]; 95.9
C-H: BrC1CC[CH]NC1 + [H]; 92.3
C-Br: [Br] + [CH]1CCCNC1; 73.1

**CCC(C)CBr**

C-H: [CH2]C(CC)CBr + [H]; 101.8
C-H: [CH2]CC(C)CBr + [H]; 101.3
C-H: C[CH]C(C)CBr + [H]; 99.0
C-H: CCC(C)[CH]Br + [H]; 98.8
C-H: CC[C](C)CBr + [H]; 92.6
C-C: [CH3] + [CH2]C(C)CBr; 89.7
C-C: C[CH]CC + [CH2]Br; 88.8
C-C: CC[CH]CBr + [CH3]; 85.7
C-C: [CH2]C + C[CH]CBr; 84.3
C-Br: [CH2]C(C)CC + [Br]; 72.1

**C=CC=CCC(C)=O**

C-C: [CH]=C + [CH]=CCC(C)=O; 116.0
C-H: [CH]=CC=CCC(C)=O + [H]; 111.8
C-H: C=CC=[C]CC(C)=O + [H]; 109.2
C-H: C=C[C]=CCC(C)=O + [H]; 102.3
C-H: C=[C]C=CCC(C)=O + [H]; 100.5
C-H: [CH2]C(=O)CC=CC=C + [H]; 96.1
C-C: [CH]=CC=C + [CH2]C(C)=O; 95.7
C-C: C=CC=CC[C]=O + [CH3]; 84.3
C-H: C=CC=C[CH]C(C)=O + [H]; 75.8
C-C: [CH2]C=CC=C + C[C]=O; 63.1

**OCC1CSCC1O**

O-H: [O]C1CSCC1CO + [H]; 107.3
O-H: [O]CC1CSCC1O + [H]; 106.8
C-H: OC[C]1CSCC1O + [H]; 97.4
C-O: OCC1[CH]CSC1 + [OH]; 96.7
C-H: O[CH]C1CSCC1O + [H]; 96.6
C-O: [OH] + [CH2]C1CSCC1O; 95.7
C-H: OCC1CSC[C]1O + [H]; 94.4
C-H: OCC1[CH]SCC1O + [H]; 91.9
C-H: OCC1CS[CH]C1O + [H]; 90.8
C-C: [CH2]O + OC1[CH]CSC1; 86.8